**Computed effects of one substituent (gas phase, 298.15 K, ±2 kJ/mol)**

Bond dissociation enthalpy:

| substituent | molecule | product | bond dissociation enthalpy (kJ/mol) |
| --- | --- | --- | --- |
| aminomethyl | NCCN(C=O)CCCl | NCCN([C]=O)CCCl + [H] | 392 |
| methoxymethyl | COCCN(C=O)CCCl | COCCN([C]=O)CCCl + [H] | 396 |
| formyl | O=CCN(C=O)CCCl | O=[C]N(CC=O)CCCl + [H] | 396 |
| amino | NCN(C=O)CCCl | NCN([C]=O)CCCl + [H] | 396 |
| mercapto | O=CN(CS)CCCl | O=[C]N(CS)CCCl + [H] | 397 |
| dimethylamino | CN(C)CN(C=O)CCCl | CN(C)CN([C]=O)CCCl + [H] | 397 |
| 4-fluorophenyl | O=CN(CCCl)Cc1ccc(F)cc1 | O=[C]N(CCCl)Cc1ccc(F)cc1 + [H] | 397 |
| tert-butyl | CC(C)(C)CN(C=O)CCCl | CC(C)(C)CN([C]=O)CCCl + [H] | 397 |
| H | CN(C=O)CCCl | CN([C]=O)CCCl + [H] | 397 |
| acetoxy | CC(=O)OCN(C=O)CCCl | CC(=O)OCN([C]=O)CCCl + [H] | 402 |

| substituent | molecule | product | bond dissociation enthalpy (kJ/mol) |
| --- | --- | --- | --- |
| methyl | CSCNC(=O)c1cccc(C)c1 | CSC[NH] + Cc1cccc([C]=O)c1 | 403 |
| H | CSCNC(=O)c1ccccc1 | CSC[NH] + O=[C]c1ccccc1 | 403 |
| isopropyl | CSCNC(=O)c1cccc(C(C)C)c1 | CSC[NH] + CC(C)c1cccc([C]=O)c1 | 403 |
| ethyl | CCc1cccc(C(=O)NCSC)c1 | CCc1cccc([C]=O)c1 + CSC[NH] | 404 |
| aminomethyl | CSCNC(=O)c1cccc(CN)c1 | CSC[NH] + NCc1cccc([C]=O)c1 | 404 |
| hydroxymethyl | CSCNC(=O)c1cccc(CO)c1 | CSC[NH] + O=[C]c1cccc(CO)c1 | 404 |
| tert-butyl | CSCNC(=O)c1cccc(C(C)(C)C)c1 | CSC[NH] + CC(C)(C)c1cccc([C]=O)c1 | 404 |
| amino | CSCNC(=O)c1cccc(N)c1 | CSC[NH] + Nc1cccc([C]=O)c1 | 404 |
| cyclopropyl | CSCNC(=O)c1cccc(C2CC2)c1 | CSC[NH] + O=[C]c1cccc(C2CC2)c1 | 404 |
| dimethylamino | CSCNC(=O)c1cccc(N(C)C)c1 | CSC[NH] + CN(C)c1cccc([C]=O)c1 | 404 |
| vinyl | C=Cc1cccc(C(=O)NCSC)c1 | C=Cc1cccc([C]=O)c1 + CSC[NH] | 404 |
| phenyl | CSCNC(=O)c1cccc(-c2ccccc2)c1 | CSC[NH] + O=[C]c1cccc(-c2ccccc2)c1 | 405 |
| methoxy | COc1cccc(C(=O)NCSC)c1 | COc1cccc([C]=O)c1 + CSC[NH] | 405 |
| mercapto | CSCNC(=O)c1cccc(S)c1 | CSC[NH] + O=[C]c1cccc(S)c1 | 405 |
| methylthio | CSCNC(=O)c1cccc(SC)c1 | CSC[NH] + CSc1cccc([C]=O)c1 | 405 |
| ethynyl | C#Cc1cccc(C(=O)NCSC)c1 | C#Cc1cccc([C]=O)c1 + CSC[NH] | 405 |
| fluoro | CSCNC(=O)c1cccc(F)c1 | CSC[NH] + O=[C]c1cccc(F)c1 | 405 |
| hydroxy | CSCNC(=O)c1cccc(O)c1 | CSC[NH] + O=[C]c1cccc(O)c1 | 405 |
| bromo | CSCNC(=O)c1cccc(Br)c1 | CSC[NH] + O=[C]c1cccc(Br)c1 | 405 |
| chloro | CSCNC(=O)c1cccc(Cl)c1 | CSC[NH] + O=[C]c1cccc(Cl)c1 | 405 |
| carbamoyl | CSCNC(=O)c1cccc(C(N)=O)c1 | CSC[NH] + NC(=O)c1cccc([C]=O)c1 | 406 |
| acetamido | CSCNC(=O)c1cccc(NC(C)=O)c1 | CSC[NH] + CC(=O)Nc1cccc([C]=O)c1 | 406 |
| acetyl | CSCNC(=O)c1cccc(C(C)=O)c1 | CSC[NH] + CC(=O)c1cccc([C]=O)c1 | 406 |
| methoxycarbonyl | COC(=O)c1cccc(C(=O)NCSC)c1 | COC(=O)c1cccc([C]=O)c1 + CSC[NH] | 407 |
| trifluoromethyl | CSCNC(=O)c1cccc(C(F)(F)F)c1 | CSC[NH] + O=[C]c1cccc(C(F)(F)F)c1 | 407 |
| acetoxy | CSCNC(=O)c1cccc(OC(C)=O)c1 | CSC[NH] + CC(=O)Oc1cccc([C]=O)c1 | 407 |
| carboxy | CSCNC(=O)c1cccc(C(=O)O)c1 | CSC[NH] + O=[C]c1cccc(C(=O)O)c1 | 407 |
| formyl | CSCNC(=O)c1cccc(C=O)c1 | CSC[NH] + O=[C]c1cccc(C=O)c1 | 407 |
| cyano | CSCNC(=O)c1cccc(C#N)c1 | CSC[NH] + N#Cc1cccc([C]=O)c1 | 408 |
| nitro | CSCNC(=O)c1cccc([N+](=O)[O-])c1 | CSC[NH] + O=[C]c1cccc([N+](=O)[O-])c1 | 409 |
| methylsulfonyl | CSCNC(=O)c1cccc(S(C)(=O)=O)c1 | CSC[NH] + CS(=O)(=O)c1cccc([C]=O)c1 | 410 |

Proton affinity:

| substituent | molecule | product | proton affinity (kJ/mol) |
| --- | --- | --- | --- |
| nitro | NC(Cl)C(=O)OC[N+](=O)[O-] | NC(Cl)C(=[OH+])OC[N+](=O)[O-] | 780 |
| cyano | N#CCOC(=O)C(N)Cl | N#CCOC(=[OH+])C(N)Cl | 785 |
| trifluoromethyl | NC(Cl)C(=O)OCC(F)(F)F | NC(Cl)C(=[OH+])OCC(F)(F)F | 795 |
| fluoro | NC(Cl)C(=O)OCF | NC(Cl)C(=[OH+])OCF | 799 |
| bromo | NC(Cl)C(=O)OCBr | NC(Cl)C(=[OH+])OCBr | 804 |
| methylsulfonyl | CS(=O)(=O)COC(=O)C(N)Cl | CS(=O)(=O)COC(=[OH+])C(N)Cl | 809 |
| chloro | NC(Cl)C(=O)OCCl | NC(Cl)C(=[OH+])OCCl | 809 |
| hydroxy | NC(Cl)C(=O)OCO | NC(Cl)C(=[OH+])OCO | 819 |
| mercapto | NC(Cl)C(=O)OCS | NC(Cl)C(=[OH+])OCS | 822 |
| carboxy | NC(Cl)C(=O)OCC(=O)O | NC(Cl)C(=[OH+])OCC(=O)O | 823 |
| formyl | NC(Cl)C(=O)OCC=O | NC(Cl)C(=[OH+])OCC=O | 823 |
| ethynyl | C#CCOC(=O)C(N)Cl | C#CCOC(=[OH+])C(N)Cl | 824 |
| H | COC(=O)C(N)Cl | COC(=[OH+])C(N)Cl | 824 |
| acetyl | CC(=O)COC(=O)C(N)Cl | CC(=O)COC(=[OH+])C(N)Cl | 833 |
| acetoxy | CC(=O)OCOC(=O)C(N)Cl | CC(=O)OCOC(=[OH+])C(N)Cl | 834 |
| amino | NCOC(=O)C(N)Cl | NCOC(=[OH+])C(N)Cl | 835 |
| methyl | CCOC(=O)C(N)Cl | CCOC(=[OH+])C(N)Cl | 835 |
| methoxycarbonyl | COC(=O)COC(=O)C(N)Cl | COC(=O)COC(=[OH+])C(N)Cl | 836 |
| vinyl | C=CCOC(=O)C(N)Cl | C=CCOC(=[OH+])C(N)Cl | 837 |
| methylthio | CSCOC(=O)C(N)Cl | CSCOC(=[OH+])C(N)Cl | 837 |
| ethyl | CCCOC(=O)C(N)Cl | CCCOC(=[OH+])C(N)Cl | 838 |
| methoxy | COCOC(=O)C(N)Cl | COCOC(=[OH+])C(N)Cl | 839 |
| isopropyl | CC(C)COC(=O)C(N)Cl | CC(C)COC(=[OH+])C(N)Cl | 841 |
| tert-butyl | CC(C)(C)COC(=O)C(N)Cl | CC(C)(C)COC(=[OH+])C(N)Cl | 843 |
| cyclopropyl | NC(Cl)C(=O)OCC1CC1 | NC(Cl)C(=[OH+])OCC1CC1 | 843 |
| phenyl | NC(Cl)C(=O)OCc1ccccc1 | NC(Cl)C(=[OH+])OCc1ccccc1 | 845 |
| acetamido | CC(=O)NCOC(=O)C(N)Cl | CC(=O)NCOC(=[OH+])C(N)Cl | 847 |
| hydroxymethyl | NC(Cl)C(=O)OCCO | NC(Cl)C(=[OH+])OCCO | 848 |
| benzyl | NC(Cl)C(=O)OCCc1ccccc1 | NC(Cl)C(=[OH+])OCCc1ccccc1 | 856 |